**Calculated vibrations (gas phase, harmonic)**

C=C[C@@H](C[C@@H](C=C)S(C)(=O)=O)c1ccccc1, C14H18O2S

Frequencies (harmonic, cm-1): 19, 30, 36, 65, 74, 77, 93, 146, 169, 190, 216, 217, 242, 280, 294, 322, 332, 371, 392, 410, 416, 479, 507, 522, 556, 610, 627, 645, 691, 712, 737, 772, 800, 840, 858, 882, 928, 948, 950, 956, 963, 972, 986, 988, 1005, 1019, 1019, 1028, 1050, 1052, 1092, 1099, 1132, 1160, 1170, 1173, 1201, 1210, 1240, 1256, 1286, 1303, 1318, 1326, 1344, 1351, 1356, 1366, 1369, 1391, 1458, 1460, 1462, 1462, 1485, 1491, 1533, 1633, 1653, 1686, 1688, 3037, 3064, 3068, 3086, 3102, 3133, 3143, 3144, 3166, 3167, 3168, 3175, 3186, 3186, 3195, 3207, 3234, 3238
Zero-point energy: 761.7 kJ/mol
Entropy at 298.15 K (vibrations below 60 cm^-1 counted as 60): 566.5 J/(mol K)
Rotational constants (GHz): 0.754, 0.236, 0.227

C=C[C@@H](C[C@@H](C=C)S(C)(=O)=O)c1cccs1, C12H16O2S2

Frequencies (harmonic, cm-1): 22, 27, 42, 60, 69, 86, 113, 130, 176, 188, 201, 210, 231, 286, 299, 325, 330, 404, 418, 439, 472, 504, 530, 547, 579, 637, 646, 667, 710, 740, 762, 773, 824, 847, 869, 888, 919, 947, 953, 957, 971, 974, 984, 1019, 1027, 1036, 1059, 1081, 1100, 1103, 1137, 1164, 1179, 1213, 1247, 1275, 1288, 1316, 1324, 1333, 1350, 1369, 1370, 1386, 1407, 1449, 1459, 1462, 1464, 1479, 1499, 1575, 1687, 1690, 3018, 3052, 3063, 3068, 3108, 3141, 3142, 3154, 3164, 3168, 3180, 3206, 3223, 3238, 3243, 3256
Zero-point energy: 674.2 kJ/mol
Entropy at 298.15 K (vibrations below 60 cm^-1 counted as 60): 561.0 J/(mol K)
Rotational constants (GHz): 0.677, 0.275, 0.258

C=C[C@H](C[C@@H](C=C)[S@@](C)=O)C(=C)C, C11H18OS

Frequencies (harmonic, cm-1): 30, 41, 62, 79, 93, 104, 124, 174, 182, 195, 205, 232, 253, 285, 298, 334, 354, 403, 439, 455, 514, 516, 597, 614, 648, 703, 725, 745, 790, 922, 923, 938, 941, 945, 949, 960, 986, 1000, 1016, 1028, 1034, 1047, 1071, 1101, 1110, 1126, 1162, 1172, 1244, 1273, 1310, 1316, 1318, 1326, 1332, 1366, 1383, 1416, 1449, 1453, 1458, 1461, 1469, 1482, 1495, 1508, 1685, 1685, 1700, 3021, 3029, 3038, 3044, 3055, 3084, 3093, 3128, 3137, 3138, 3139, 3149, 3149, 3162, 3166, 3227, 3234, 3237
Zero-point energy: 693.7 kJ/mol
Entropy at 298.15 K (vibrations below 60 cm^-1 counted as 60): 531.0 J/(mol K)
Rotational constants (GHz): 1.015, 0.436, 0.409

C=C[C@@H](C[C@@H](C=C)C(=C)C)[S@](C)=O, C11H18OS

Frequencies (harmonic, cm-1): 35, 57, 64, 75, 78, 96, 117, 176, 197, 204, 221, 224, 257, 318, 321, 341, 366, 381, 430, 452, 512, 531, 570, 622, 674, 688, 735, 794, 816, 863, 915, 936, 940, 946, 949, 960, 977, 1012, 1022, 1025, 1029, 1058, 1066, 1084, 1102, 1158, 1163, 1219, 1228, 1284, 1312, 1321, 1327, 1330, 1333, 1367, 1393, 1423, 1453, 1455, 1457, 1463, 1474, 1492, 1503, 1517, 1685, 1688, 1699, 3025, 3027, 3039, 3048, 3050, 3089, 3093, 3126, 3139, 3139, 3147, 3149, 3156, 3157, 3160, 3227, 3235, 3242
Zero-point energy: 695.2 kJ/mol
Entropy at 298.15 K (vibrations below 60 cm^-1 counted as 60): 531.0 J/(mol K)
Rotational constants (GHz): 0.899, 0.472, 0.416

C=C[C@H](C[C@@H](C=C)[S@](C)=O)C(=O)OC, C10H16O3S

Frequencies (harmonic, cm-1): 31, 39, 44, 59, 77, 97, 112, 150, 168, 187, 188, 201, 238, 259, 287, 316, 334, 343, 369, 411, 431, 471, 567, 605, 641, 682, 703, 796, 822, 841, 906, 945, 948, 951, 964, 970, 1004, 1024, 1029, 1038, 1050, 1091, 1102, 1128, 1178, 1186, 1213, 1219, 1230, 1247, 1306, 1324, 1326, 1332, 1332, 1358, 1405, 1456, 1459, 1464, 1471, 1478, 1496, 1509, 1510, 1684, 1686, 1797, 3027, 3045, 3057, 3066, 3067, 3115, 3142, 3143, 3149, 3149, 3152, 3164, 3169, 3181, 3236, 3240
Zero-point energy: 648.3 kJ/mol
Entropy at 298.15 K (vibrations below 60 cm^-1 counted as 60): 550.2 J/(mol K)
Rotational constants (GHz): 1.066, 0.314, 0.292

C=C[C@H](C[C@@H](C=C)[S@@](C)=O)C(=O)OC, C10H16O3S

Frequencies (harmonic, cm-1): 36, 40, 51, 63, 70, 95, 116, 149, 167, 191, 197, 212, 223, 263, 295, 319, 335, 344, 382, 418, 440, 504, 571, 593, 617, 678, 690, 795, 816, 841, 902, 945, 947, 951, 962, 974, 1003, 1022, 1028, 1040, 1051, 1104, 1106, 1132, 1180, 1186, 1215, 1229, 1241, 1256, 1304, 1324, 1327, 1331, 1333, 1362, 1404, 1457, 1460, 1463, 1475, 1478, 1496, 1509, 1511, 1682, 1687, 1796, 3020, 3048, 3055, 3062, 3066, 3108, 3142, 3142, 3148, 3151, 3156, 3159, 3170, 3180, 3236, 3241
Zero-point energy: 648.8 kJ/mol
Entropy at 298.15 K (vibrations below 60 cm^-1 counted as 60): 549.3 J/(mol K)
Rotational constants (GHz): 0.961, 0.323, 0.309